Relaxed molecules, computed positions (bohr). Atoms in no particular order

Positions:
H1 5.182 -3.329 3.828
C2 3.853 -1.886 3.260
H3 -3.199 0.970 -7.409
H4 -3.420 -3.206 1.521
O5 -3.355 2.215 -2.735
H6 -0.864 -1.303 -6.586
H7 0.927 -4.535 2.298
C8 0.447 1.836 1.820
O9 3.605 4.947 2.858
C10 4.555 0.637 3.404
C11 -0.245 -0.703 1.674
H12 2.263 6.022 2.282
H13 -4.061 -2.198 -6.633
C14 -2.779 -0.647 -6.224
C15 1.464 -2.565 2.403
C16 -2.804 -1.430 0.694
O17 -2.736 -1.928 -1.989
H18 -0.877 3.278 1.223
C19 -3.000 0.099 -3.500
H20 6.403 1.197 4.064
H21 -4.196 0.036 1.063
C22 2.838 2.494 2.681

SMILES: CC(=O)OCc1cccc(O)c1

---

Positions:
H1 3.937 -1.430 1.846
H2 -3.299 -4.081 2.898
C3 -1.983 0.821 -1.184
H4 -1.294 -1.486 3.500
H5 2.418 -1.479 -2.320
C6 -2.920 -2.119 2.407
O7 4.536 1.409 -0.780
H8 0.122 3.882 -2.488
C9 -2.407 -1.863 -0.423
C10 2.617 0.572 -2.466
H11 -4.034 -2.563 -1.482
O12 -4.156 2.188 -0.852
H13 -3.837 3.913 -1.316
H14 -0.791 -3.012 -0.959
H15 5.693 1.256 2.843
H16 3.343 1.006 -4.340
C17 0.146 1.875 -2.058
C18 4.089 0.631 1.726
H19 -4.544 -0.986 2.957
H20 2.361 1.466 2.487

SMILES: CC/C(O)=C\COC

---

Positions:
H1 2.839 4.486 6.994
O2 0.504 3.286 2.840
O3 1.347 -2.354 1.181
H4 -0.698 3.758 4.106
B5 2.970 3.156 3.515
N6 4.276 0.486 -0.258
H7 6.790 2.808 1.369
C8 -2.386 -0.938 -2.123
C9 -4.846 -4.499 -2.905
C10 0.197 0.216 -2.392
H11 1.064 -0.321 -4.179
O12 -2.499 -3.197 -3.252
H13 -4.662 -6.252 -3.946
H14 -6.402 -3.375 -3.634
O15 4.002 3.871 5.751
H16 0.040 2.263 -2.300
C17 1.889 -0.675 -0.262
O18 -4.123 0.028 -1.019
C19 4.850 2.120 1.424
H20 -5.153 -4.868 -0.909

SMILES: COC(=O)CC(=O)/N=C\B(O)O

---

Positions:
C1 -0.793 0.456 1.111
H2 7.374 -1.891 -0.556
C3 1.826 0.978 0.101
O4 3.957 -2.044 2.605
H5 -0.305 -4.625 2.117
C6 -1.540 -4.370 0.513
C7 -4.085 -3.178 0.963
H8 -0.575 6.341 -1.256
H9 5.792 0.056 -2.618
C10 3.978 -0.708 0.731
H11 3.531 3.790 -2.296
H12 -5.657 -3.816 -0.169
H13 -4.558 -2.661 2.881
C14 -2.135 3.005 0.679
C15 -2.022 -1.697 -0.305
H16 -4.136 2.759 0.268
H17 -1.972 4.158 2.379
N18 6.009 -0.609 -0.858
C19 -0.674 4.298 -1.481
H20 -1.537 3.942 -3.326
H21 -2.236 -1.381 -2.319
H22 -0.713 -0.049 3.109
C23 1.879 3.058 -1.339
H24 -1.408 -5.809 -0.924

SMILES: NC(=O)C1=CCC[C@H]1C1CC1

---

Positions:
C1 0.546 2.220 2.886
H2 0.367 0.581 4.113
C3 -2.038 3.351 2.433
O4 1.721 1.584 0.569
C5 0.726 -0.449 -0.535
H6 -1.051 -3.039 -4.044
C7 0.991 -2.860 -4.168
N8 3.124 -7.034 -2.552
O9 -3.125 3.933 4.653
H10 1.561 -2.533 -6.110
H11 1.754 3.620 3.775
H12 -4.759 4.646 4.273
O13 -2.981 3.701 0.407
C14 2.173 -5.194 -3.242
O15 -0.856 -1.816 0.330
O16 1.844 -0.716 -2.792

SMILES: N#CCOC(=O)OCC(=O)O

---

Positions:
H1 2.973 2.027 3.203
P2 1.603 -1.950 1.154
C3 3.751 0.702 1.830
H4 -0.376 -4.473 4.454
H5 0.259 -2.218 -3.727
H6 4.183 1.692 0.077
C7 -0.322 1.313 -5.635
H8 -2.744 -1.883 -5.156
H9 -1.888 2.577 -6.112
C10 -1.289 -0.904 -4.065
H11 5.512 -0.064 2.578
C12 1.170 -3.114 4.401
H13 -4.298 2.077 2.332
H14 2.891 -4.099 4.951
H15 0.503 0.634 -7.392
H16 0.973 3.117 -2.742
H17 -1.413 2.173 4.008
H18 0.804 -1.616 5.764
H19 -3.361 -0.497 4.235
C20 -2.683 0.951 2.936
C21 -2.378 0.017 -1.624
H22 -4.131 1.083 -1.795
C23 -1.368 -0.206 0.694
O24 1.621 2.663 -4.377

SMILES: C/C(=C/CCO)P(C)C